Relaxed molecules, calculated positions (Å). Atoms in no particular order

atom  x (Å)   y (Å)   z (Å)
H1    -0.865  -2.280  -0.479
H2    -1.975  0.384   -1.506
C3    1.385   0.456   -0.048
H4    -1.192  -1.023  1.678
H5    -1.924  -1.236  -2.393
C6    0.734   -0.379  1.027
O7    0.762   2.429   1.039
H8    0.955   0.067   1.995
C9    -0.780  -0.496  0.817
C10   -1.128  -1.227  -0.443
H11   -1.233  0.498   0.810
C12   -1.707  -0.665  -1.503
Br13  3.291   0.595   0.204
O14   0.441   2.296   -1.105
H15   1.199   -1.365  0.995
H16   1.216   0.092   -1.054
N17   0.822   1.855   -0.034

Bonds of each atom but hydrogen, with their lengths:
C3: C6 1.509, Br13 1.928, H16 1.083, N17 1.508
C6: C3 1.509, H8 1.088, C9 1.533, H15 1.091
O7: N17 1.218
C9: H4 1.090, C6 1.533, C10 1.498, H11 1.092
C10: H1 1.086, C9 1.498, C12 1.332
C12: H2 1.083, H5 1.079, C10 1.332
Br13: C3 1.928
O14: N17 1.219
N17: C3 1.508, O7 1.218, O14 1.219

Double bonds: C10=C12, O14=N17

C3 [C@H]: H16, Br13, N17 anticlockwise seen from C6

SMILES: C=CCC[C@H](Br)[N+](=O)[O-]

Atoms in the order of the SMILES: C12, C10, C9, C6, C3, Br13, N17, O14, O7


atom  x (Å)   y (Å)   z (Å)
C1    1.932   0.112   -2.164
C2    -0.522  -0.281  0.712
O3    2.810   -0.980  -1.929
H4    -0.608  0.136   -3.144
H5    -2.664  -0.334  0.583
C6    -0.488  -0.391  2.211
H7    -0.510  0.886   3.968
H8    0.325   1.584   2.576
C9    0.637   -0.007  -1.405
H10   -1.336  -0.988  2.551
C11   0.656   -0.163  -0.019
H12   -1.434  1.519   2.603
C13   -0.529  0.981   2.883
C14   -0.585  0.025   -2.068
C15   -1.739  -0.241  0.028
C16   -1.773  -0.090  -1.352
H17   0.415   -0.919  2.517
H18   2.321   -1.788  -2.100
H19   2.483   0.995   -1.842
H20   1.720   0.221   -3.232
H21   1.611   -0.201  0.493
H22   -2.721  -0.073  -1.870

Bonds of each atom but hydrogen, with their lengths:
C1: O3 1.421, C9 1.506, H19 1.089, H20 1.094
C2: C6 1.503, C11 1.391, C15 1.397
O3: C1 1.421, H18 0.960
C6: C2 1.503, H10 1.091, C13 1.528, H17 1.090
C9: C1 1.506, C11 1.395, C14 1.391
C11: C2 1.391, C9 1.395, H21 1.084
C13: C6 1.528, H7 1.089, H8 1.090, H12 1.089
C14: H4 1.082, C9 1.391, C16 1.392
C15: C2 1.397, H5 1.083, C16 1.389
C16: C14 1.392, C15 1.389, H22 1.080

Aromatic bonds: C2:C11, C2:C15, C9:C11, C9:C14, C14:C16, C15:C16

SMILES: CCc1cccc(CO)c1

Atoms in the order of the SMILES: C13, C6, C2, C15, C16, C14, C9, C1, O3, C11


atom  x (Å)   y (Å)   z (Å)
H1    2.071   -0.659  0.915
H2    4.517   2.412   -1.370
H3    1.145   0.560   -1.754
C4    -2.881  -1.910  -0.662
H5    -0.870  0.618   -0.758
C6    3.471   2.160   -1.199
H7    -1.012  -0.383  2.539
C8    1.831   0.270   -0.969
C9    1.400   -0.370  0.119
H10   3.154   2.621   -0.263
H11   2.883   2.602   -2.002
H12   -2.483  -2.459  -1.504
C13   3.270   0.648   -1.146
O14   0.126   -0.761  0.408
H15   3.860   0.223   -0.331
H16   3.651   0.205   -2.069
O17   -2.601  1.363   1.012
H18   -2.481  0.022   3.486
H19   -0.590  -0.969  -1.518
H20   -2.278  -1.624  2.815
C21   -2.073  -0.568  2.668
C22   -0.843  -0.460  -0.584
H23   -3.867  -2.158  -0.296
O24   -4.292  -0.435  1.340
C25   -2.178  -0.929  -0.102
S26   -2.925  -0.019  1.225

Bonds of each atom but hydrogen, with their lengths:
C4: H12 1.081, H23 1.081, C25 1.330
C6: H2 1.089, H10 1.090, H11 1.089, C13 1.526
C8: H3 1.082, C9 1.334, C13 1.498
C9: H1 1.080, C8 1.334, O14 1.364
C13: C6 1.526, C8 1.498, H15 1.092, H16 1.092
O14: C9 1.364, C22 1.419
O17: S26 1.435
C21: H7 1.085, H18 1.088, H20 1.086, S26 1.763
C22: H5 1.092, O14 1.419, H19 1.093, C25 1.495
O24: S26 1.434
C25: C4 1.330, C22 1.495, S26 1.774
S26: O17 1.435, C21 1.763, O24 1.434, C25 1.774

Double bonds: C4=C25, C8=C9, O17=S26, O24=S26

C9=C8 E: O14 and C13 on opposite sides

SMILES: C=C(CO/C=C/CC)S(C)(=O)=O

Atoms in the order of the SMILES: C4, C25, C22, O14, C9, C8, C13, C6, S26, C21, O17, O24


atom  x (Å)   y (Å)   z (Å)
C1    0.147   1.221   1.107
H2    -1.451  2.205   0.036
H3    1.418   -1.623  -2.485
C4    -1.276  1.777   1.023
C5    0.937   -1.225  -1.608
C6    -0.668  -3.178  -1.077
H7    2.185   1.963   0.997
H8    -2.026  1.003   1.188
C9    0.356   0.123   0.112
H10   1.919   0.758   -1.277
H11   1.050   2.788   -0.076
H12   0.289   0.804   2.110
C13   1.166   2.335   0.910
C14   1.199   0.020   -0.972
H15   -0.521  -3.842  -0.229
H16   1.020   3.115   1.657
H17   -1.427  2.556   1.769
C18   -0.048  -1.854  -0.887
H19   -1.145  -1.204  0.790
N20   -0.383  -1.032  0.159
H21   -0.282  -3.647  -1.975
Cl22  -2.462  -3.067  -1.272

Bonds of each atom but hydrogen, with their lengths:
C1: C4 1.530, C9 1.496, H12 1.095, C13 1.523
C4: C1 1.530, H2 1.090, H8 1.090, H17 1.089
C5: H3 1.077, C14 1.422, C18 1.373
C6: H15 1.087, C18 1.474, H21 1.084, Cl22 1.808
C9: C1 1.496, C14 1.377, N20 1.372
C13: C1 1.523, H7 1.088, H11 1.091, H16 1.090
C14: C5 1.422, C9 1.377, H10 1.075
C18: C5 1.373, C6 1.474, N20 1.372
N20: C9 1.372, C18 1.372, H19 1.004
Cl22: C6 1.808

Aromatic bonds: C5:C14, C5:C18, C9:C14, C9:N20, C18:N20

SMILES: CC(C)c1ccc(CCl)[nH]1

Atoms in the order of the SMILES: C4, C1, C13, C9, C14, C5, C18, C6, Cl22, N20